Heats of reaction (computed, gas phase, 298.15 K, machine-learned potential, ±0.9 kcal/mol)

reaction: type, ΔH (kcal/mol), Gibbs energy of reaction (kcal/mol)
CSc1cccc(C=CCC(C)(C)C)c1 + C=CC=C → CSc1cccc(C2CC=CCC2CC(C)(C)C)c1: Diels-Alder reaction with 1,3-butadiene, -34.5, -18.4
CSc1cccc(C=CCC(C)(C)C)c1 + O → CSc1cccc(CC(O)CC(C)(C)C)c1: addition of water to the C=C bond, -7.5, 4.4
CSc1cccc(C=CCC(C)(C)C)c1 + O[N+](=O)[O-] → CSc1cc(C=CCC(C)(C)C)ccc1[N+](=O)[O-] + O: nitration of the aromatic ring with nitric acid, -25.4, -23.9
CSc1cccc(C=CCC(C)(C)C)c1 + [H][H] → CSc1cccc(CCCC(C)(C)C)c1: hydrogenation of the C=C bond, -25.3, -16.0
CSc1cccc(C=CCC(C)(C)C)c1 + Cl → CSc1cccc(CC(Cl)CC(C)(C)C)c1: addition of hydrogen chloride to the C=C bond, -11.9, -0.3
CSc1cccc(C=CCC(C)(C)C)c1 + Br → CSc1cccc(CC(Br)CC(C)(C)C)c1: addition of hydrogen bromide to the C=C bond, -13.8, -2.0
CSc1cccc(C=CCC(C)(C)C)c1 + ClCl → CSc1cc(Cl)cc(C=CCC(C)(C)C)c1 + Cl: chlorination of the aromatic ring, -29.6, -28.9
CSc1cccc(C=CCC(C)(C)C)c1 + BrBr → CSc1cccc(C(Br)C(Br)CC(C)(C)C)c1: addition of bromine to the C=C bond, -23.9, -11.2